Reaction enthalpies from bond strengths (calculated, isolated molecules, 298.15 K, bond dissociation enthalpies in kcal/mol, from a machine-learned potential, ±0.5 kcal/mol)

c1ccc(N2CCN(c3ccccc3)CC2)cc1 + hydrogen fluoride (F) → fluorobenzene (Fc1ccccc1) + c1ccc(N2CCNCC2)cc1; broken C-N in c1ccc(N2CCN(c3ccccc3)CC2)cc1 92.0, F-H in hydrogen fluoride (F) 136.3; formed C-F in fluorobenzene (Fc1ccccc1) 126.6, N-H in c1ccc(N2CCNCC2)cc1 95.5; ΔH 228.3 - 222.1 = 6.2 kcal/mol

BrC1CN(Br)CCO1 + ammonia (N) → NN1CCOC(Br)C1 + hydrogen bromide (Br); broken N-Br in BrC1CN(Br)CCO1 45.8, N-H in ammonia (N) 107.2; formed N-N in NN1CCOC(Br)C1 64.3, Br-H in hydrogen bromide (Br) 87.2; ΔH 153.0 - 151.5 = 1.5 kcal/mol

C#CC1CN(Br)CCO1 + hydrogen ([H][H]) → BrN1CCOCC1 + acetylene (C#C); broken C-C in C#CC1CN(Br)CCO1 120.2, H-H in hydrogen ([H][H]) 104.1; formed C-H in BrN1CCOCC1 95.5, C-H in acetylene (C#C) 133.2; ΔH 224.3 - 228.7 = -4.4 kcal/mol